Calculated geometry and vibrations (isolated molecules, Å, at the energy minimum)

**C=C[C@H](CCO)N/C=C/Oc1ccccc1, C13H17NO2**

33
C=C[C@H](CCO)N/C=C/Oc1ccccc1 C13H17NO2
H -0.0374 -2.2771 1.8063
H -5.4490 3.1894 -0.9954
C 4.1222 -2.2445 0.9042
H 2.5331 -3.6496 1.2084
O -0.3251 2.1471 -0.9895
C 2.6891 -2.5724 1.2962
C 1.0302 0.3432 -0.3442
H 1.5513 -0.1337 1.5364
C -2.5661 1.5447 -0.2756
H -0.3471 -2.8694 -1.1863
H 4.2569 -2.4425 -0.1664
C -3.4902 3.7756 -1.6629
C 0.1813 1.3147 -0.0188
H 1.8469 -2.0902 -0.6168
H 3.7954 -0.3563 0.8679
C -3.9257 1.8496 -0.2960
N 1.7724 -0.4086 0.5851
H -1.6094 -3.1138 0.1399
C -4.3935 2.9603 -0.9838
C 0.2539 -2.3450 0.7615
C -2.1337 3.4903 -1.6451
C -1.6767 2.3762 -0.9462
H -2.2071 0.6635 0.2361
C -0.6145 -2.7992 -0.1396
H -4.6182 1.2041 0.2259
O 4.4975 -0.9185 1.2194
H -3.8440 4.6409 -2.2053
C 1.6415 -1.8739 0.4359
H 4.8082 -2.8947 1.4446
H 2.5348 -2.3092 2.3471
H 1.2336 0.1295 -1.3855
H -0.0932 1.5557 1.0027
H -1.4174 4.1140 -2.1599

Harmonic vibrations (cm^-1): 13, 31, 37, 53, 64, 87, 118, 152, 194, 202, 231, 277, 294, 335, 362, 379, 420, 454, 498, 510, 521, 577, 606, 619, 638, 694, 704, 768, 795, 820, 837, 853, 868, 894, 908, 940, 947, 966, 980, 995, 998, 1015, 1016, 1044, 1091, 1098, 1112, 1122, 1142, 1158, 1171, 1187, 1202, 1240, 1264, 1272, 1289, 1312, 1320, 1327, 1330, 1354, 1360, 1393, 1397, 1458, 1464, 1473, 1487, 1492, 1520, 1530, 1639, 1650, 1691, 1738, 2986, 3025, 3037, 3081, 3094, 3130, 3145, 3150, 3184, 3188, 3191, 3203, 3208, 3214, 3236, 3500, 3711
Zero-point energy: 174.8 kcal/mol
Entropy at 298.15 K (vibrations below 60 cm^-1 counted as 60): 538.5 J/(mol K)
Rotational constants (GHz): 1.257, 0.199, 0.177

**C=C[C@H](CCO)N/C=C\Oc1ccccc1, C13H17NO2**

33
C=C[C@H](CCO)N/C=C\Oc1ccccc1 C13H17NO2
C 1.5980 0.9578 -1.3742
O 0.3558 1.1362 0.6484
H 0.9914 0.1546 -3.0940
C 0.1802 -1.7193 -1.2391
C -2.2268 0.5213 -3.2789
H 2.3760 1.6387 0.4579
H -2.7006 0.9627 -2.3942
H 0.7532 -2.2861 -1.9683
H -0.6887 1.6635 -3.4013
H -1.4683 1.5815 2.3471
C -0.6374 1.0338 2.7680
H 2.3642 -0.2343 1.8106
H -3.0203 0.2275 -3.9643
H -0.9122 -1.1172 -3.7307
H -2.1275 -1.4728 -2.5109
H -0.9482 0.0454 -0.9106
C 0.4523 0.7338 1.9546
H 0.4604 -0.3727 5.6524
C 0.0554 -2.1733 0.0061
C 1.5247 1.2341 -0.0700
H 0.5053 -3.1063 0.3144
C 1.5398 0.0281 2.4567
H -0.5019 -1.6199 0.7509
H 2.5376 1.1865 -1.8561
C -0.6317 0.6304 4.0949
O -1.4520 1.4878 -3.9638
C -0.4317 -0.4412 -1.7370
C -1.4321 -0.7065 -2.8593
H 2.3799 -0.9100 4.1859
N 0.5920 0.4983 -2.2316
H -1.4779 0.8647 4.7251
C 0.4566 -0.0652 4.6170
C 1.5347 -0.3618 3.7941

Harmonic vibrations (cm^-1): 22, 35, 41, 65, 76, 112, 130, 161, 198, 220, 236, 274, 298, 364, 366, 420, 428, 476, 500, 512, 516, 545, 607, 622, 683, 703, 725, 747, 768, 776, 839, 846, 878, 898, 908, 913, 944, 951, 981, 992, 999, 1014, 1015, 1035, 1048, 1082, 1099, 1104, 1131, 1160, 1167, 1172, 1188, 1233, 1258, 1267, 1312, 1319, 1323, 1326, 1352, 1354, 1391, 1396, 1427, 1456, 1463, 1475, 1491, 1515, 1518, 1530, 1639, 1649, 1691, 1746, 2993, 3021, 3078, 3094, 3097, 3127, 3144, 3184, 3189, 3192, 3204, 3208, 3211, 3215, 3234, 3545, 3739
Zero-point energy: 175.3 kcal/mol
Entropy at 298.15 K (vibrations below 60 cm^-1 counted as 60): 528.9 J/(mol K)
Rotational constants (GHz): 1.053, 0.262, 0.260